Calculated deprotonation enthalpies (gas phase, 298.15 K, ±0.02 eV)

COc1ccc(CC(CO)CO)cc1

ion formed	atom	deprotonation enthalpy (eV)
COc1ccc(CC(C[O-])CO)cc1	O	15.437

COC(=O)CC(=O)c1ccc(C(F)(F)F)cc1

ion formed	atom	deprotonation enthalpy (eV)
COC(=O)[CH-]C(=O)c1ccc(C(F)(F)F)cc1	C	14.542

Cc1c[nH]c(Cc2ccccc2)n1

ion formed	atom	deprotonation enthalpy (eV)
Cc1c[n-]c(Cc2ccccc2)n1	N	15.094

CC(=O)Cc1cccc(C)c1

ion formed	atom	deprotonation enthalpy (eV)
CC(=O)[CH-]c1cccc(C)c1	C	15.201
[CH2-]C(=O)Cc1cccc(C)c1	C	15.773

CC(=O)c1cscc1CO

ion formed	atom	deprotonation enthalpy (eV)
[CH2-]C(=O)c1cscc1CO	C	15.236
CC(=O)c1cscc1C[O-]	O	15.811

C=C(C=CS(C)(=O)=O)c1ccc(OC)cc1

ion formed	atom	deprotonation enthalpy (eV)
C=C(C=CS([CH2-])(=O)=O)c1ccc(OC)cc1	C	15.721

CC(=O)NCC(=O)C(=O)O

ion formed	atom	deprotonation enthalpy (eV)
CC(=O)NCC(=O)C(=O)[O-]	O	14.052
CC(=O)N[CH-]C(=O)C(=O)O	C	14.166
CC(=O)[N-]CC(=O)C(=O)O	N	14.470

COc1ccc(C(=O)O)cn1

ion formed	atom	deprotonation enthalpy (eV)
COc1ccc(C(=O)[O-])cn1	O	14.644

C#CC1CCCC(N)O1

ion formed	atom	deprotonation enthalpy (eV)
[C-]#CC1CCCC(N)O1	C	16.156